Electron affinities of radicals, computed (gas phase, 298.15 K, from a machine-learned potential, ±3 kJ/mol)

radical: anion; electron affinity (kJ/mol)
CCOc1cc(N(C(=O)c2ccnnn2)C(CCC[NH])=NO)c[nH]1: CCOc1cc(N(C(=O)c2ccnnn2)C(CCC[NH-])=NO)c[nH]1; 131.0
CCOc1cc(N(C(=O)c2ccnnn2)C(CCCN)=N[O])c[nH]1: CCOc1cc(N(C(=O)c2ccnnn2)C(CCCN)=N[O-])c[nH]1; 253.1
CCOC1=CC(N(C(=O)c2ccnnn2)C(CCCN)=NO)=C[N]1: CCOc1cc(N(C(=O)c2ccnnn2)C(CCCN)=NO)c[n-]1; 226.5
[CH2]C(=O)N(C)COc1ccccc1: [CH2-]C(=O)N(C)COc1ccccc1; 194.8
[NH]S(=O)(=O)c1ncc(C=O)cc1C(=O)O: [NH-]S(=O)(=O)c1ncc(C=O)cc1C(=O)O; 423.2
NS(=O)(=O)c1ncc(C=O)cc1C([O])=O: NS(=O)(=O)c1ncc(C=O)cc1C(=O)[O-]; 465.8
N#C[CH]CCC(Br)C#N: N#C[CH-]CCC(Br)C#N; 199.9
N#CCCC[C](Br)C#N: N#CCCC[C-](Br)C#N; 223.7
CC(=O)NCOS([O])(=O)=O: CC(=O)NCOS(=O)(=O)[O-]; 491.0
[CH2]C(=O)Nc1cccc(NC(=O)CBr)c1: [CH2-]C(=O)Nc1cccc(NC(=O)CBr)c1; 205.1
CC(=O)[N]c1cccc(NC(=O)CBr)c1: CC(=O)[N-]c1cccc(NC(=O)CBr)c1; 283.7
CC(=O)Nc1cccc([N]C(=O)CBr)c1: CC(=O)Nc1cccc([N-]C(=O)CBr)c1; 307.9
CC(=O)Nc1cccc(NC(=O)[CH]Br)c1: CC(=O)Nc1cccc(NC(=O)[CH-]Br)c1; 223.2